**Computed proton affinities of CSN1CCN(C(N)=O)CC1 (isolated molecules, 298.15 K, from a machine-learned potential, ±0.5 kcal/mol)**

ion formed	atom	proton affinity (kcal/mol)
CS[NH+]1CCN(C(N)=O)CC1	N	220.0
CSN1CCN(C(N)=[OH+])CC1	O	216.9
C[SH+]N1CCN(C(N)=O)CC1	S	203.1